Bond dissociation enthalpy by substituent (calculated, isolated molecules, 298.15 K, from a machine-learned potential, ±2 kJ/mol)

| substituent | molecule | product | bond dissociation enthalpy (kJ/mol) |
| --- | --- | --- | --- |
| carboxy | O=C(O)CNS(=O)(=O)c1cccc(Cl)c1 | O=C(O)CNS(=O)(=O)c1[c]ccc(Cl)c1 + [H] | 476.5 |
| methoxycarbonyl | COC(=O)CNS(=O)(=O)c1cccc(Cl)c1 | COC(=O)CNS(=O)(=O)c1[c]ccc(Cl)c1 + [H] | 478.7 |
| formyl | O=CCNS(=O)(=O)c1cccc(Cl)c1 | O=CCNS(=O)(=O)c1[c]ccc(Cl)c1 + [H] | 479.3 |
| cyano | N#CCNS(=O)(=O)c1cccc(Cl)c1 | N#CCNS(=O)(=O)c1[c]ccc(Cl)c1 + [H] | 480.7 |
| bromo | O=S(=O)(NCBr)c1cccc(Cl)c1 | O=S(=O)(NCBr)c1[c]ccc(Cl)c1 + [H] | 481.1 |
| chloro | O=S(=O)(NCCl)c1cccc(Cl)c1 | O=S(=O)(NCCl)c1[c]ccc(Cl)c1 + [H] | 481.1 |
| tert-butyl | CC(C)(C)CNS(=O)(=O)c1cccc(Cl)c1 | CC(C)(C)CNS(=O)(=O)c1[c]ccc(Cl)c1 + [H] | 481.1 |
| ethyl | CCCNS(=O)(=O)c1cccc(Cl)c1 | CCCNS(=O)(=O)c1[c]ccc(Cl)c1 + [H] | 481.2 |
| amino | NCNS(=O)(=O)c1cccc(Cl)c1 | NCNS(=O)(=O)c1[c]ccc(Cl)c1 + [H] | 481.2 |
| methyl | CCNS(=O)(=O)c1cccc(Cl)c1 | CCNS(=O)(=O)c1[c]ccc(Cl)c1 + [H] | 481.3 |
| isopropyl | CC(C)CNS(=O)(=O)c1cccc(Cl)c1 | CC(C)CNS(=O)(=O)c1[c]ccc(Cl)c1 + [H] | 481.3 |
| methoxy | COCNS(=O)(=O)c1cccc(Cl)c1 | COCNS(=O)(=O)c1[c]ccc(Cl)c1 + [H] | 481.3 |
| vinyl | C=CCNS(=O)(=O)c1cccc(Cl)c1 | C=CCNS(=O)(=O)c1[c]ccc(Cl)c1 + [H] | 481.4 |
| aminomethyl | NCCNS(=O)(=O)c1cccc(Cl)c1 | NCCNS(=O)(=O)c1[c]ccc(Cl)c1 + [H] | 481.5 |
| hydroxymethyl | O=S(=O)(NCCO)c1cccc(Cl)c1 | O=S(=O)(NCCO)c1[c]ccc(Cl)c1 + [H] | 481.5 |
| acetamido | CC(=O)NCNS(=O)(=O)c1cccc(Cl)c1 | CC(=O)NCNS(=O)(=O)c1[c]ccc(Cl)c1 + [H] | 481.6 |
| dimethylamino | CN(C)CNS(=O)(=O)c1cccc(Cl)c1 | CN(C)CNS(=O)(=O)c1[c]ccc(Cl)c1 + [H] | 481.8 |
| fluoro | O=S(=O)(NCF)c1cccc(Cl)c1 | O=S(=O)(NCF)c1[c]ccc(Cl)c1 + [H] | 481.8 |
| nitro | O=[N+]([O-])CNS(=O)(=O)c1cccc(Cl)c1 | O=[N+]([O-])CNS(=O)(=O)c1[c]ccc(Cl)c1 + [H] | 482.4 |
| acetyl | CC(=O)CNS(=O)(=O)c1cccc(Cl)c1 | CC(=O)CNS(=O)(=O)c1[c]ccc(Cl)c1 + [H] | 482.8 |

| substituent | molecule | product | bond dissociation enthalpy (kJ/mol) |
| --- | --- | --- | --- |
| 2-furyl | COCC(CO)c1ccco1 | COC[CH]c1ccco1 + [CH2]O | 309.0 |
| vinyl | C=CC(CO)COC | C=C[CH]COC + [CH2]O | 310.1 |
| 4-fluorophenyl | COCC(CO)c1ccc(F)cc1 | COC[CH]c1ccc(F)cc1 + [CH2]O | 321.6 |
| amino | COCC(N)CO | COC[CH]N + [CH2]O | 344.0 |
| silyl | COCC([SiH3])CO | COC[CH][SiH3] + [CH2]O | 349.8 |
| cyclopropyl | COCC(CO)C1CC1 | COC[CH]C1CC1 + [CH2]O | 361.5 |
| methyl | COCC(C)CO | C[CH]COC + [CH2]O | 368.2 |
| hydroxymethyl | COCC(CO)CO | COC[CH]CO + [CH2]O | 368.7 |
| bromo | COCC(Br)CO | COC[CH]Br + [CH2]O | 371.2 |
| H | COCCCO | [CH2]COC + [CH2]O | 372.6 |
| fluoro | COCC(F)CO | COC[CH]F + [CH2]O | 375.1 |

| substituent | molecule | product | bond dissociation enthalpy (kJ/mol) |
| --- | --- | --- | --- |
| 2-thienyl | NC(S)Cc1cccs1 | N[CH]S + [CH2]c1cccs1 | 281.0 |
| 4-fluorophenyl | NC(S)Cc1ccc(F)cc1 | N[CH]S + [CH2]c1ccc(F)cc1 | 289.0 |
| ethynyl | C#CCC(N)S | C#C[CH2] + N[CH]S | 295.9 |
| carboxy | NC(S)CC(=O)O | N[CH]S + [CH2]C(=O)O | 324.4 |
| H | CC(N)S | [CH3] + N[CH]S | 340.0 |
| benzyl | NC(S)CCc1ccccc1 | N[CH]S + [CH2]Cc1ccccc1 | 342.7 |